# Conformers, calculated (isolated molecules, atoms numbered as in the SMILES, hydrogens last, ±0.1 kcal/mol)

## OCCCC=S

{"conformer": "1", "shape": "H7-O1-C2-C3 178°; O1-C2-C3-C4 -62°; C2-C3-C4-C5 177°; C3-C4-C5-S6 113°", "relative_energy_kcal_per_mol": 0.00}
{"conformer": "2", "shape": "H7-O1-C2-C3 -79°; O1-C2-C3-C4 70°; C2-C3-C4-C5 -68°; C3-C4-C5-S6 127°", "relative_energy_kcal_per_mol": 0.34}
{"conformer": "3", "shape": "H7-O1-C2-C3 -72°; O1-C2-C3-C4 -61°; C2-C3-C4-C5 175°; C3-C4-C5-S6 112°", "relative_energy_kcal_per_mol": 0.44}
{"conformer": "4", "shape": "H7-O1-C2-C3 170°; O1-C2-C3-C4 -65°; C2-C3-C4-C5 -70°; C3-C4-C5-S6 119°", "relative_energy_kcal_per_mol": 0.46}
{"conformer": "5", "shape": "H7-O1-C2-C3 176°; O1-C2-C3-C4 55°; C2-C3-C4-C5 56°; C3-C4-C5-S6 102°", "relative_energy_kcal_per_mol": 0.51}

14
OCCCC=S conformer 1, 0.00 kcal/mol
O -1.8164 -0.6577 -1.0139
C -0.4744 -0.4878 -1.4509
C 0.4134 -0.4833 -0.2267
C 0.0841 0.6789 0.7136
C 0.9158 0.6124 1.9488
S 2.0595 1.6702 2.3768
H -2.3934 -0.6251 -1.7775
H -0.3636 0.4556 -1.9943
H -0.1805 -1.3034 -2.1164
H 0.2935 -1.4335 0.2976
H 1.4550 -0.4124 -0.5450
H -0.9699 0.6063 0.9909
H 0.2485 1.6320 0.2116
H 0.7286 -0.2522 2.5855

14
OCCCC=S conformer 2, 0.34 kcal/mol
O -0.1397 -1.6226 1.0526
C -1.0573 -0.5507 0.9023
C -0.3735 0.7709 0.5946
C 0.2419 0.8302 -0.8064
C 1.4069 -0.0877 -0.9843
S 1.5767 -1.1833 -2.1630
H 0.1349 -1.9173 0.1823
H -1.7984 -0.7797 0.1307
H -1.5832 -0.4747 1.8524
H 0.3934 0.9516 1.3501
H -1.1100 1.5722 0.6818
H -0.5067 0.6197 -1.5704
H 0.6152 1.8453 -0.9767
H 2.1999 0.0262 -0.2460

14
OCCCC=S conformer 3, 0.44 kcal/mol
O 0.6009 -0.2632 -2.1922
C 0.4725 -1.1481 -1.0895
C -0.3365 -0.5508 0.0488
C 0.3116 0.7221 0.5975
C -0.5571 1.3646 1.6247
S -0.2260 1.4866 3.2011
H -0.2498 -0.2047 -2.6303
H 1.4895 -1.3485 -0.7550
H 0.0331 -2.0975 -1.4049
H -1.3511 -0.3355 -0.2995
H -0.4247 -1.2896 0.8484
H 0.4580 1.4182 -0.2322
H 1.2838 0.4916 1.0316
H -1.5041 1.7549 1.2514

14
OCCCC=S conformer 4, 0.46 kcal/mol
O 0.9512 1.4520 1.1260
C 0.0618 1.3633 0.0217
C -0.8906 0.2204 0.2982
C -0.1856 -1.1402 0.3436
C 0.2824 -1.5570 -1.0113
S 1.8120 -1.8341 -1.4495
H 1.6537 2.0643 0.9058
H 0.6150 1.1811 -0.9041
H -0.5023 2.2926 -0.0939
H -1.6714 0.2143 -0.4657
H -1.3755 0.4019 1.2576
H 0.6536 -1.1076 1.0344
H -0.8983 -1.8914 0.6954
H -0.5060 -1.6594 -1.7581

## CC(=O)N[C@@H](CCn1nnnc1C(N)=O)c1nnon1

{"conformer": "1", "shape": "C1-C2-N4-C5 -177°; C2-N4-C5-C6 90°; N4-C5-C6-C7 49°; C5-C6-C7-N8 68°; C6-C7-N8-N9 68°; hydrogen bond N4-H···O15 2.00 Å", "relative_energy_kcal_per_mol": 0.00}
{"conformer": "2", "shape": "C1-C2-N4-C5 -179°; C2-N4-C5-C6 116°; N4-C5-C6-C7 -57°; C5-C6-C7-N8 -60°; C6-C7-N8-N9 -55°", "relative_energy_kcal_per_mol": 0.24}
{"conformer": "3", "shape": "C1-C2-N4-C5 176°; C2-N4-C5-C6 165°; N4-C5-C6-C7 -64°; C5-C6-C7-N8 159°; C6-C7-N8-N9 101°; hydrogen bond N4-H···O15 2.09 Å", "relative_energy_kcal_per_mol": 1.13}
{"conformer": "4", "shape": "C1-C2-N4-C5 -171°; C2-N4-C5-C6 97°; N4-C5-C6-C7 -66°; C5-C6-C7-N8 163°; C6-C7-N8-N9 97°", "relative_energy_kcal_per_mol": 1.94}
{"conformer": "5", "shape": "C1-C2-N4-C5 172°; C2-N4-C5-C6 99°; N4-C5-C6-C7 -63°; C5-C6-C7-N8 177°; C6-C7-N8-N9 -97°", "relative_energy_kcal_per_mol": 2.87}

## CS(=O)(=O)[C@@H]1C[C@@H]1c1ccco1

{"conformer": "1", "shape": "C1-S2-C5-C6 144°; C6-C7-C8-C9 29°", "relative_energy_kcal_per_mol": 0.00}
{"conformer": "2", "shape": "C1-S2-C5-C6 143°; C6-C7-C8-C9 -166°", "relative_energy_kcal_per_mol": 1.04}
{"conformer": "3", "shape": "C1-S2-C5-C6 -94°; C6-C7-C8-C9 -138°", "relative_energy_kcal_per_mol": 2.13}
{"conformer": "4", "shape": "C1-S2-C5-C6 22°; C6-C7-C8-C9 -141°", "relative_energy_kcal_per_mol": 3.05}
{"conformer": "5", "shape": "C1-S2-C5-C6 42°; C6-C7-C8-C9 35°", "relative_energy_kcal_per_mol": 3.96}

## CS(=O)(=O)[C@@H]1C[C@H]1c1ccco1

{"conformer": "1", "shape": "C1-S2-C5-C6 149°; C6-C7-C8-C9 -145°", "relative_energy_kcal_per_mol": 0.00}
{"conformer": "2", "shape": "C1-S2-C5-C6 -80°; C6-C7-C8-C9 -149°", "relative_energy_kcal_per_mol": 0.13}
{"conformer": "3", "shape": "C1-S2-C5-C6 146°; C6-C7-C8-C9 -24°", "relative_energy_kcal_per_mol": 0.38}
{"conformer": "4", "shape": "C1-S2-C5-C6 -81°; C6-C7-C8-C9 -23°", "relative_energy_kcal_per_mol": 1.35}

## CS[C@H]1C=C[C@@H](C=O)C=C1

{"conformer": "1", "shape": "C1-S2-C3-C4 -63°; C5-C6-C7-O8 -120°", "relative_energy_kcal_per_mol": 0.00}
{"conformer": "2", "shape": "C1-S2-C3-C4 -62°; C5-C6-C7-O8 125°", "relative_energy_kcal_per_mol": 0.15}
{"conformer": "3", "shape": "C1-S2-C3-C4 167°; C5-C6-C7-O8 -119°", "relative_energy_kcal_per_mol": 1.94}

## C[S@@](=O)Cc1cccc(S)c1

{"conformer": "1", "shape": "C1-S2-C4-C5 -54°; S2-C4-C5-C6 110°; C8-C9-S10-H20 -169°", "relative_energy_kcal_per_mol": 0.00}
{"conformer": "2", "shape": "C1-S2-C4-C5 -55°; S2-C4-C5-C6 -70°; C8-C9-S10-H20 4°", "relative_energy_kcal_per_mol": 0.38}
{"conformer": "3", "shape": "C1-S2-C4-C5 66°; S2-C4-C5-C6 -110°; C8-C9-S10-H20 176°", "relative_energy_kcal_per_mol": 0.67}
{"conformer": "4", "shape": "C1-S2-C4-C5 66°; S2-C4-C5-C6 69°; C8-C9-S10-H20 -3°", "relative_energy_kcal_per_mol": 0.68}